## Conformers of CC(C)[C@H](CC=O)CCC#N, calculated (gas phase, atoms numbered as in the SMILES, hydrogens last, ±0.4 kJ/mol)

| conformer | shape | energy above the lowest (kJ/mol) |
| --- | --- | --- |
| 1 | C1-C2-C4-C5 56°; C2-C4-C5-C6 147°; C4-C5-C6-O7 -10°; C2-C4-C8-C9 -173°; C4-C8-C9-C10 -78° | 0.0 |
| 2 | C1-C2-C4-C5 -70°; C2-C4-C5-C6 150°; C4-C5-C6-O7 122°; C2-C4-C8-C9 -173°; C4-C8-C9-C10 56° | 2.9 |
| 3 | C1-C2-C4-C5 -68°; C2-C4-C5-C6 144°; C4-C5-C6-O7 -3°; C2-C4-C8-C9 -171°; C4-C8-C9-C10 176° | 3.5 |
| 4 | C1-C2-C4-C5 -178°; C2-C4-C5-C6 94°; C4-C5-C6-O7 11°; C2-C4-C8-C9 52°; C4-C8-C9-C10 62° | 5.8 |
| 5 | C1-C2-C4-C5 -56°; C2-C4-C5-C6 93°; C4-C5-C6-O7 10°; C2-C4-C8-C9 -55°; C4-C8-C9-C10 -174° | 6.5 |